Enthalpies of isomers, calculated (isolated molecules, 298.15 K)

C14H26NO5P (±1.3 kJ/mol):

isomer: relative enthalpy (kJ/mol)
C=C[C@@H]1[C@@H]([P@](C)COCC)N[C@H](O)[C@@]1(CC)OCOC=O: 22
C=C[C@@H]1[C@@H]([P@](C)COCC)N[C@@H](O)[C@@]1(CC)OCOC=O: 16
C=C[C@@H]1[C@@H]([P@@](C)COCC)N[C@@H](O)[C@@]1(CC)OCOC=O: 9
C=C[C@@H]1[C@@H]([P@@](C)COCC)N[C@@H](O)[C@]1(CC)OCOC=O: 0

C2H6NP (±0.6 kJ/mol):

N/C=C/P: 9
N/C=C\P: 0

C13H21N5OS (±1.3 kJ/mol):

C=CON[C@@]1(CC)CCC[C@H](CSc2cnncn2)N1: 0
C=CON[C@@]1(CC)CCC[C@@H](CSc2cnncn2)N1: 0

C9H10N2O2 (±1 kJ/mol):

NC(=O)[C@@H]1N[C@@H]1Oc1ccccc1: 4
NC(=O)[C@@H]1N[C@H]1Oc1ccccc1: 0

C6H10N2O2 (±0.8 kJ/mol):

NCC(=O)/C=C/CC(N)=O: 8
NCC(=O)/C=C\CC(N)=O: 0

C10H14O2 (±2 kJ/mol):

C#CC(=O)CCC(=O)C(C)(C)C: 29
OCC[C@@H]1CC[C@H]1c1ccco1: 0